Electron affinities of radicals, computed (gas phase, 298.15 K, machine-learned potential, ±1.9 kJ/mol)

| radical | anion | electron affinity (kJ/mol) |
| --- | --- | --- |
| CC[N]C(=O)OCS | CC[N-]C(=O)OCS | 285.1 |
| CCNC(=O)OC[S] | CCNC(=O)OC[S-] | 257.9 |
| [C]#CCC(O)CC=C | [C-]#CCC(O)CC=C | 315.9 |
| C#CCC([O])CC=C | C#CCC([O-])CC=C | 230.9 |
| [O]Cc1cnno1 | [O-]Cc1cnno1 | 262.7 |
| [O]N1CCC(F)C1 | [O-]N1CCC(F)C1 | 66.2 |